Calculated enthalpies of isomers (isolated molecules, 298.15 K, ±0.009 eV):

C10H16O2:

isomer,ΔH relative to the lowest isomer listed (eV)
C=C[C@@H]1CCCC[C@H]1C(=O)OC,0.000
C=C[C@@H]1CCCC[C@@H]1C(=O)OC,0.081

C5H8O3S:

isomer,ΔH relative to the lowest isomer listed (eV)
C[S@@](=O)[C@H]1CCOC1=O,0.000
C[S@@](=O)[C@@H]1CCOC1=O,0.003